Distorted molecules, calculated positions (Å) and forces (eV/Å, ±0.009). Atoms in the order of the SMILES, hydrogens last

**COc1ccc(/C=C\c2cccc([SiH3])c2)cc1**

Energy above the relaxed shape: 10.264 eV

C1: at (-4.403, 0.256, 0.746); force (-5.087, -3.696, 2.225)
O2: at (-3.746, 1.310, 0.381); force (-6.084, 4.134, 2.469)
C3: at (-2.664, 1.360, -0.172); force (5.395, 0.115, -2.521)
C4: at (-2.049, 0.142, -0.557); force (-7.710, 1.465, 3.787)
C5: at (-0.998, 0.224, -1.204); force (3.333, 12.339, -2.104)
C6: at (-0.172, 1.449, -1.404); force (-5.183, 3.654, 0.116)
C7: at (1.104, 1.688, -2.094); force (1.804, -8.044, 4.303)
C8: at (2.136, 0.597, -1.820); force (-4.622, 9.298, -4.756)
C9: at (2.277, -0.415, -0.988); force (-3.134, 0.838, 3.846)
C10: at (2.845, -1.518, -1.307); force (2.933, -6.775, -1.469)
C11: at (2.850, -2.650, -0.510); force (2.924, -0.409, 3.090)
C12: at (2.674, -2.301, 0.933); force (2.690, -12.634, -2.663)
C13: at (1.990, -1.309, 1.267); force (-3.830, 5.856, 2.836)
Si14: at (1.308, -1.162, 3.080); force (-0.833, -3.645, -1.497)
C15: at (1.725, -0.403, 0.211); force (-2.359, 4.656, 7.195)
C16: at (-0.979, 2.711, -1.057); force (4.405, -2.857, -1.000)
C17: at (-2.127, 2.651, -0.343); force (-0.214, -0.596, -0.536)
H18: at (-5.354, 0.589, 1.391); force (1.985, -0.639, -1.626)
H19: at (-4.768, -0.495, -0.025); force (0.337, 1.294, 0.153)
H20: at (-3.841, -0.354, 1.402); force (0.849, -0.757, 1.020)
H21: at (-2.621, -0.751, -0.367); force (0.376, -0.261, -0.044)
H22: at (-0.444, -0.425, -1.333); force (8.489, -12.176, -2.951)
H23: at (1.263, 2.368, -2.844); force (0.391, 1.622, -1.411)
H24: at (2.921, 0.780, -2.424); force (2.804, 0.311, -2.220)
H25: at (3.354, -1.488, -2.195); force (0.966, -0.691, -2.500)
H26: at (3.430, -3.653, -0.683); force (-1.339, 2.245, -0.245)
H27: at (2.734, -3.508, 1.708); force (0.153, 3.946, -1.949)
H28: at (-0.016, -2.113, 3.042); force (1.183, 1.584, 0.030)
H29: at (1.106, 0.213, 3.322); force (-0.266, 1.155, 0.690)
H30: at (2.066, -2.082, 4.049); force (0.030, 1.138, -0.528)
H31: at (1.323, 0.637, 0.706); force (0.460, -2.388, -1.928)
H32: at (-0.378, 3.594, -1.236); force (-0.571, 0.438, 0.051)
H33: at (-2.615, 3.572, -0.035); force (-0.275, -0.518, 0.138)

**C[S@@](=O)[C@H](O)CC(=O)CC(F)F**

Energy above the relaxed shape: 0.665 eV

C1: at (0.514, -3.162, 0.432); force (-0.019, -0.011, -0.010)
S2: at (0.820, -1.548, -0.268); force (0.042, -0.006, 0.015)
O3: at (-0.407, -1.159, -1.025); force (-0.027, 0.027, -0.033)
C4: at (0.736, -0.600, 1.318); force (-0.005, 0.010, 0.021)
O5: at (-0.271, -1.026, 2.171); force (0.047, -0.028, 0.005)
C6: at (0.612, 0.866, 0.908); force (0.008, -0.006, 0.005)
C7: at (-0.760, 1.210, 0.351); force (-0.111, 0.122, 0.073)
O8: at (-1.768, 0.845, 0.926); force (-0.012, -0.076, 0.050)
C9: at (-0.857, 2.133, -0.842); force (-0.297, -1.269, -0.731)
C10: at (-0.362, 1.468, -2.176); force (4.307, 9.645, 3.008)
F11: at (-0.543, 2.501, -3.118); force (-0.341, -1.615, 0.349)
F12: at (1.041, 1.435, -2.061); force (-1.243, -0.900, -0.344)
H13: at (0.490, -3.864, -0.397); force (0.002, 0.003, -0.002)
H14: at (1.328, -3.409, 1.112); force (0.003, 0.003, -0.004)
H15: at (-0.436, -3.138, 0.959); force (-0.004, 0.005, 0.005)
H16: at (1.700, -0.781, 1.798); force (-0.008, -0.002, -0.006)
H17: at (-1.078, -0.549, 1.916); force (-0.037, 0.027, -0.015)
H18: at (1.397, 1.129, 0.203); force (0.000, 0.005, -0.009)
H19: at (0.737, 1.478, 1.805); force (-0.004, -0.003, -0.007)
H20: at (-1.906, 2.375, -0.987); force (-0.062, 0.035, 0.097)
H21: at (-0.302, 3.050, -0.627); force (0.171, -0.218, -0.441)
H22: at (-0.735, 0.629, -2.435); force (-2.410, -5.747, -2.024)